# Computed proton affinities (isolated molecules, 298.15 K, machine-learned potential, ±0.019 eV)

## [C-]#[N+]CNC(C)=O

ion formed	atom	proton affinity (eV)
[C-]#[N+]CNC(C)=[OH+]	O	8.707

## [C-]#[N+]COC

ion formed	atom	proton affinity (eV)
[C-]#[N+]C[OH+]C	O	7.556

## [C-]#[N+]COC(C)=O

ion formed	atom	proton affinity (eV)
[C-]#[N+]COC(C)=[OH+]	O	8.024

## [C-]#[N+]CP(C)C

ion formed	atom	proton affinity (eV)
[C-]#[N+]C[PH+](C)C	P	9.222

## [C-]#[N+]CS

ion formed	atom	proton affinity (eV)
[C-]#[N+]C[SH2+]	S	7.414

## [C-]#[N+]CSC

ion formed	atom	proton affinity (eV)
[C-]#[N+]C[SH+]C	S	8.018

## [C-]#[N+]Cc1ccc(C#N)cc1

ion formed	atom	proton affinity (eV)
[C-]#[N+]Cc1ccc(C#[NH+])cc1	N	8.260

## [C-]#[N+]Cc1ccc(OC)cc1

ion formed	atom	proton affinity (eV)
[C-]#[N+]Cc1ccc([OH+]C)cc1	O	7.979